Electron affinities of radicals (calculated, isolated molecules, 298.15 K, machine-learned potential, ±0.02 eV)

radical: anion; electron affinity (eV)
CC(C)(C)[CH]C(=O)NO: CC(C)(C)[CH-]C(=O)NO; 1.993
CC(C)(C)CC(=O)[N]O: CC(C)(C)CC(=O)[N-]O; 2.469
CC(C)(C)CC(=O)N[O]: CC(C)(C)CC(=O)N[O-]; 1.706
[O]C(=O)CNC(=O)OCCO: O=C([O-])CNC(=O)OCCO; 4.253
O=C(O)[CH]NC(=O)OCCO: O=C(O)[CH-]NC(=O)OCCO; 1.953
O=C(O)C[N]C(=O)OCCO: O=C(O)C[N-]C(=O)OCCO; 3.931
[CH2]C(=O)c1c[nH]c(C(C)(C)C)n1: [CH2-]C(=O)c1c[nH]c(C(C)(C)C)n1; 1.690
CC(=O)C1=C[N]C(C(C)(C)C)=N1: CC(=O)c1c[n-]c(C(C)(C)C)n1; 3.140
CC(=O)[N]CC(=O)SCBr: CC(=O)[N-]CC(=O)SCBr; 3.397
CC(=O)N[CH]C(=O)SCBr: CC(=O)N[CH-]C(=O)SCBr; 2.378
C1CC2CC[N]C3NCCC23C1: C1CC2CC[N-]C3NCCC23C1; 0.974
C1CC2CCNC3[N]CCC23C1: C1CC2CCNC3[N-]CCC23C1; 0.883
[C]#CCOC(=O)C(N)OC: [C-]#CCOC(=O)C(N)OC; 3.479
C#CCOC(=O)[C](N)OC: C#CCOC(=O)[C-](N)OC; 1.105
C#CCOC(=O)C([NH])OC: C#CCOC(=O)C([NH-])OC; 1.797
[NH]S(=O)(=O)c1ncns1: [NH-]S(=O)(=O)c1ncns1; 4.049
CCc1cc(C#N)cc(C([NH])=O)c1: CCc1cc(C#N)cc(C([NH-])=O)c1; 3.458
CC[C](Br)C#N: CC[C-](Br)C#N; 1.879
CON1CCC([O])CC1: CON1CCC([O-])CC1; 2.134
[CH2]C(=O)ON1C=CCC1: [CH2-]C(=O)ON1C=CCC1; 1.905